Bond dissociation enthalpies, computed (isolated molecules, 298.15 K, ±2 kJ/mol)

O=CC1=CC(=O)OC1=O

bond: radicals formed | bond dissociation enthalpy (kJ/mol)
- C-H: O=[C]C1=CC(=O)OC1=O + hydrogen atom, [H] | 339
- C-C: formyl radical, [CH]=O + O=C1[C]=CC(=O)O1 | 417
- C-H: O=CC1=[C]C(=O)OC1=O + hydrogen atom, [H] | 504

C#CC1CC(C)C(=O)O1

- C-C: C#CC1C[CH]C(=O)O1 + methyl radical, [CH3] | 360
- C-H: C#C[C]1CC(C)C(=O)O1 + hydrogen atom, [H] | 360
- C-H: C#CC1C[C](C)C(=O)O1 + hydrogen atom, [H] | 383
- C-H: C#CC1[CH]C(C)C(=O)O1 + hydrogen atom, [H] | 422
- C-H: C#CC1CC([CH2])C(=O)O1 + hydrogen atom, [H] | 428
- C-C: [C]#C + CC1C[CH]OC1=O | 503
- C-H: [C]#CC1CC(C)C(=O)O1 + hydrogen atom, [H] | 559

C#CC1CC(C)OC1=O

- C-H: C#C[C]1CC(C)OC1=O + hydrogen atom, [H] | 351
- C-C: C#CC1C[CH]OC1=O + methyl radical, [CH3] | 379
- C-H: C#CC1C[C](C)OC1=O + hydrogen atom, [H] | 402
- C-H: C#CC1[CH]C(C)OC1=O + hydrogen atom, [H] | 422
- C-H: C#CC1CC([CH2])OC1=O + hydrogen atom, [H] | 431
- C-C: [C]#C + CC1C[CH]C(=O)O1 | 490
- C-H: [C]#CC1CC(C)OC1=O + hydrogen atom, [H] | 560

C#CC1CC(F)C(=O)O1

- C-H: C#C[C]1CC(F)C(=O)O1 + hydrogen atom, [H] | 362
- C-H: C#CC1C[C](F)C(=O)O1 + hydrogen atom, [H] | 393
- C-H: C#CC1[CH]C(F)C(=O)O1 + hydrogen atom, [H] | 425
- C-F: C#CC1C[CH]C(=O)O1 + fluorine atom, [F] | 433
- C-C: [C]#C + O=C1O[CH]CC1F | 503
- C-H: [C]#CC1CC(F)C(=O)O1 + hydrogen atom, [H] | 560

C#CC1CC(N)C(=O)O1

- C-H: C#CC1C[C](N)C(=O)O1 + hydrogen atom, [H] | 340
- C-N: C#CC1C[CH]C(=O)O1 + amino radical, [NH2] | 344
- C-H: C#C[C]1CC(N)C(=O)O1 + hydrogen atom, [H] | 361
- N-H: C#CC1CC([NH])C(=O)O1 + hydrogen atom, [H] | 421
- C-H: C#CC1[CH]C(N)C(=O)O1 + hydrogen atom, [H] | 424
- C-C: [C]#C + NC1C[CH]OC1=O | 504
- C-H: [C]#CC1CC(N)C(=O)O1 + hydrogen atom, [H] | 559

C#CC1CC(O)OC1=O

- C-H: C#C[C]1CC(O)OC1=O + hydrogen atom, [H] | 351
- C-H: C#CC1C[C](O)OC1=O + hydrogen atom, [H] | 411
- C-O: C#CC1C[CH]OC1=O + hydroxyl radical, [OH] | 423
- C-H: C#CC1[CH]C(O)OC1=O + hydrogen atom, [H] | 431
- O-H: C#CC1CC([O])OC1=O + hydrogen atom, [H] | 451
- C-C: [C]#C + O=C1[CH]CC(O)O1 | 490
- C-H: [C]#CC1CC(O)OC1=O + hydrogen atom, [H] | 560

C#CC1CCC(=O)O1

- C-H: C#C[C]1CCC(=O)O1 + hydrogen atom, [H] | 360
- C-H: C#CC1C[CH]C(=O)O1 + hydrogen atom, [H] | 401
- C-H: C#CC1[CH]CC(=O)O1 + hydrogen atom, [H] | 420
- C-C: [C]#C + O=C1CC[CH]O1 | 503
- C-H: [C]#CC1CCC(=O)O1 + hydrogen atom, [H] | 559

C=CC1CC(C)C(=O)O1

- C-H: C=C[C]1CC(C)C(=O)O1 + hydrogen atom, [H] | 344
- C-C: C=CC1C[CH]C(=O)O1 + methyl radical, [CH3] | 358
- C-H: C=CC1C[C](C)C(=O)O1 + hydrogen atom, [H] | 382
- C-C: vinyl radical, [CH]=C + CC1C[CH]OC1=O | 416
- C-H: C=CC1[CH]C(C)C(=O)O1 + hydrogen atom, [H] | 418
- C-H: [CH2]C1CC(C=C)OC1=O + hydrogen atom, [H] | 428
- C-H: C=[C]C1CC(C)C(=O)O1 + hydrogen atom, [H] | 458
- C-H: [CH]=CC1CC(C)C(=O)O1 + hydrogen atom, [H] | 467